# Vibrations, calculated (gas phase, harmonic)

## CO[C@@H]1C[C@]2(/N=C/[C@@]34CCC[C@@H]3S4)COCC[C@H]12, C14H21NO2S

Harmonic vibrations (cm^-1): 24, 47, 57, 90, 111, 130, 134, 170, 186, 220, 236, 250, 255, 272, 323, 334, 358, 399, 410, 412, 456, 482, 516, 547, 594, 602, 623, 673, 678, 762, 794, 826, 845, 866, 876, 880, 886, 928, 928, 956, 972, 977, 982, 1005, 1018, 1027, 1046, 1064, 1084, 1099, 1114, 1119, 1144, 1152, 1168, 1176, 1186, 1186, 1205, 1232, 1240, 1253, 1255, 1265, 1276, 1286, 1299, 1306, 1317, 1342, 1348, 1351, 1366, 1380, 1381, 1393, 1402, 1409, 1426, 1471, 1473, 1482, 1485, 1488, 1499, 1500, 1506, 1515, 1518, 1693, 3000, 3014, 3026, 3033, 3035, 3036, 3050, 3058, 3063, 3071, 3076, 3078, 3084, 3092, 3105, 3112, 3117, 3130, 3131, 3139, 3168
Zero-point energy: 883.0 kJ/mol
Entropy at 298.15 K (vibrations below 60 cm^-1 counted as 60): 547.1 J/(mol K)
Rotational constants (GHz): 0.896, 0.185, 0.177

## CN(C)c1cc(F)cc([C@@H](O)[C@@H]2CC[C@H]3CCN[C@@H]3CC2)c1, C18H27FN2O

Harmonic vibrations (cm^-1): 20, 30, 38, 57, 70, 79, 124, 126, 146, 162, 173, 192, 202, 227, 241, 258, 268, 282, 282, 294, 315, 335, 360, 378, 393, 430, 460, 466, 511, 520, 541, 559, 590, 604, 620, 642, 644, 698, 713, 763, 793, 838, 844, 854, 860, 863, 878, 891, 905, 952, 954, 992, 999, 1006, 1032, 1038, 1041, 1054, 1066, 1079, 1084, 1087, 1105, 1114, 1134, 1143, 1152, 1156, 1168, 1168, 1184, 1186, 1201, 1230, 1243, 1254, 1264, 1269, 1282, 1288, 1298, 1306, 1312, 1324, 1332, 1346, 1348, 1351, 1368, 1373, 1386, 1387, 1397, 1404, 1408, 1415, 1422, 1447, 1449, 1483, 1486, 1490, 1492, 1494, 1499, 1500, 1503, 1507, 1520, 1527, 1532, 1541, 1637, 1666, 2903, 2978, 2980, 2986, 2991, 3009, 3011, 3015, 3022, 3025, 3034, 3057, 3059, 3060, 3080, 3086, 3089, 3090, 3097, 3110, 3136, 3145, 3210, 3216, 3238, 3529, 3835
Zero-point energy: 1132.9 kJ/mol
Entropy at 298.15 K (vibrations below 60 cm^-1 counted as 60): 630.7 J/(mol K)
Rotational constants (GHz): 0.480, 0.128, 0.125

## CN(C)c1cc(F)cc([C@@H](O)[C@@H]2CC[C@H]3CCN[C@H]3CC2)c1, C18H27FN2O

Harmonic vibrations (cm^-1): 19, 30, 37, 56, 67, 87, 131, 139, 158, 173, 195, 206, 222, 236, 245, 252, 269, 290, 291, 306, 321, 340, 351, 402, 418, 434, 447, 494, 513, 515, 540, 561, 579, 586, 621, 625, 655, 704, 718, 749, 825, 838, 840, 855, 867, 877, 889, 897, 919, 934, 956, 973, 980, 1003, 1018, 1044, 1048, 1065, 1068, 1071, 1086, 1088, 1095, 1108, 1127, 1134, 1145, 1152, 1154, 1178, 1184, 1196, 1214, 1235, 1238, 1243, 1254, 1271, 1281, 1290, 1298, 1312, 1318, 1320, 1340, 1345, 1347, 1354, 1366, 1374, 1391, 1393, 1401, 1406, 1409, 1413, 1423, 1449, 1449, 1483, 1487, 1490, 1491, 1493, 1499, 1500, 1502, 1507, 1520, 1524, 1525, 1540, 1638, 1665, 2919, 2952, 2985, 2990, 2993, 3008, 3008, 3018, 3022, 3026, 3035, 3052, 3054, 3063, 3075, 3086, 3089, 3092, 3092, 3110, 3136, 3145, 3207, 3235, 3237, 3530, 3830
Zero-point energy: 1134.0 kJ/mol
Entropy at 298.15 K (vibrations below 60 cm^-1 counted as 60): 623.5 J/(mol K)
Rotational constants (GHz): 0.409, 0.147, 0.140

## C/N=C/CCCl, C4H8ClN

Harmonic vibrations (cm^-1): 57, 85, 144, 208, 273, 324, 382, 570, 765, 786, 905, 973, 1060, 1075, 1092, 1142, 1153, 1216, 1267, 1311, 1355, 1396, 1443, 1486, 1489, 1500, 1508, 1730, 2990, 2997, 3057, 3088, 3097, 3120, 3127, 3154
Zero-point energy: 307.0 kJ/mol
Entropy at 298.15 K (vibrations below 60 cm^-1 counted as 60): 360.6 J/(mol K)
Rotational constants (GHz): 16.175, 0.885, 0.877